## Calculated proton affinities of COC1CCNS1 (gas phase, 298.15 K, ±0.4 kcal/mol)

ion formed	atom	proton affinity (kcal/mol)
COC1CC[NH2+]S1	N	217.6
COC1CCN[SH+]1	S	203.7